Acidities, calculated (isolated molecules, 298.15 K, from a machine-learned potential, ±3 kJ/mol)

FC(F)(F)Nc1onc2c1CC1CCCC21:

| ion formed | atom | deprotonation enthalpy (kJ/mol) |
| --- | --- | --- |
| FC(F)(F)[N-]c1onc2c1CC1CCCC21 | N | 1378.0 |

CN(C)C1CC(S(C)(=O)=O)CCC1=O:

| ion formed | atom | deprotonation enthalpy (kJ/mol) |
| --- | --- | --- |
| CN(C)[C-]1CC(S(C)(=O)=O)CCC1=O | C | 1480.3 |
| CN(C)C1CC(S(C)(=O)=O)C[CH-]C1=O | C | 1490.6 |
| [CH2-]S(=O)(=O)C1CCC(=O)C(N(C)C)C1 | C | 1506.9 |
| CN(C)C1C[C-](S(C)(=O)=O)CCC1=O | C | 1515.9 |

Nc1ccc(NCNC(=O)C2CC3CCCCC3S2)cc1Cl:

| ion formed | atom | deprotonation enthalpy (kJ/mol) |
| --- | --- | --- |
| Nc1ccc(NC[N-]C(=O)C2CC3CCCCC3S2)cc1Cl | N | 1472.3 |
| [NH-]c1ccc(NCNC(=O)C2CC3CCCCC3S2)cc1Cl | N | 1486.3 |
| Nc1ccc([N-]CNC(=O)C2CC3CCCCC3S2)cc1Cl | N | 1493.8 |
| Nc1ccc(NCNC(=O)[C-]2CC3CCCCC3S2)cc1Cl | C | 1520.4 |

NC(=O)C1CCC(c2ccc([N+](=O)[O-])cc2)C1:

| ion formed | atom | deprotonation enthalpy (kJ/mol) |
| --- | --- | --- |
| [NH-]C(=O)C1CCC(c2ccc([N+](=O)[O-])cc2)C1 | N | 1460.0 |
| NC(=O)[C-]1CCC(c2ccc([N+](=O)[O-])cc2)C1 | C | 1526.3 |

NC1CC(NO)CO1:

| ion formed | atom | deprotonation enthalpy (kJ/mol) |
| --- | --- | --- |
| NC1CC(N[O-])CO1 | O | 1556.4 |
| NC1CC([N-]O)CO1 | N | 1575.1 |
| [NH-]C1CC(NO)CO1 | N | 1580.7 |

C#Cc1ccc(C2CC2)cc1:

| ion formed | atom | deprotonation enthalpy (kJ/mol) |
| --- | --- | --- |
| [C-]#Cc1ccc(C2CC2)cc1 | C | 1557.0 |